## Computed isomers (gas phase, 298.15 K)

### C5H12O5S (±0.5 kcal/mol)

isomer: relative enthalpy (kcal/mol)
- COCOCOCS(C)(=O)=O: 23.5
- COC(O)(CS(C)(=O)=O)OC: 2.5
- CO[C@](O)(CO)CS(C)(=O)=O: 0.0

### C11H14BrN5O3 (±0.3 kcal/mol)

- C=C[C@H]1[C@H](Br)N[C@@H]2OCCC[C@@]12C(=O)Nc1nnno1: 6.3
- C=C[C@H]1[C@@H](Br)N[C@H]2OCCC[C@]21C(=O)Nc1nnno1: 1.7
- C=C[C@H]1[C@H](Br)N[C@H]2OCCC[C@]21C(=O)Nc1nnno1: 1.3
- C=C[C@H]1[C@H](Br)N[C@@H]2OCCC[C@]12C(=O)Nc1nnno1: 0.0

### C16H22F2N2O2S (±0.3 kcal/mol)

- Cc1ccsc1N(C)C(=O)[C@H]1[C@@H](C)C[C@](F)(C(N)=O)CC[C@H]1F: 3.8
- Cc1ccsc1N(C)C(=O)[C@H]1[C@H](C)C[C@@](F)(C(N)=O)CC[C@H]1F: 2.1
- Cc1ccsc1N(C)C(=O)[C@H]1[C@@H](C)C[C@](F)(C(N)=O)CC[C@@H]1F: 0.6
- Cc1ccsc1N(C)C(=O)[C@H]1[C@H](C)C[C@](F)(C(N)=O)CC[C@H]1F: 0.0

### C12H11NO2 (±0.7 kcal/mol)

- C=Cc1cccc2cc(OC(C)=O)[nH]c12: 18.4
- C=Cc1cc2cccc(OC(C)=O)c2[nH]1: 17.0
- C=Cc1cccc2cc(C(=O)OC)[nH]c12: 15.4
- O=C(O)c1cc2cccc(C3CC3)c2[nH]1: 12.4
- C=Cc1cc2cccc(C(=O)OC)c2[nH]1: 10.7
- COc1cccc2ccc(C(N)=O)cc12: 3.5
- CC(=O)Oc1cccc2ccc(N)cc12: 0.1
- CC(=O)c1cc2cccc(C(C)=O)c2[nH]1: 0.0

### C15H22N2SSi (±0.8 kcal/mol)

- C[C@H]1Cc2nc(C#C[Si](C)(C)CC(C)(C)S)cnc21: 58.0
- C[Si](C)(C)c1cc(C#N)cc2c1S[C@H](N)CCCC2: 0.0

### C7H9FO2 (±0.5 kcal/mol)

- CC#C[C@H](O)CC(=O)CF: 29.3
- CC(=O)OC=C=CCCF: 20.6
- COC(=O)C=C=CCCF: 19.2
- C#CCCC(=O)C[C@H](O)F: 18.4
- O=C(/C=C\C1CC1)OCF: 9.8
- O=C(O)CCC=C=CCF: 9.0
- CC(=O)CC(=O)/C=C/CF: 0.5
- CC(=O)/C=C/C(=O)CCF: 0.0

### C5H5F3O4 (±0.2 kcal/mol)

- O=C(/C=C\C(O)O)OC(F)(F)F: 1.7
- O=C(/C=C/C(O)O)OC(F)(F)F: 0.0

### C17H26N2OS (±0.3 kcal/mol)

- CN(c1cccc(CCO)c1)[C@H]1CCC[C@H]2CNCS[C@H]21: 10.3
- CN(c1cccc(CCO)c1)[C@H]1CCC[C@@H]2CNCS[C@H]21: 5.1
- CN(c1cccc(CCO)c1)[C@H]1CCC[C@@H]2CNCS[C@@H]21: 4.5
- CN(c1cccc(CCO)c1)[C@H]1CCC[C@H]2CNCS[C@@H]21: 0.0